## Enthalpies of homolysis (calculated, gas phase, 298.15 K, ±0.5 kcal/mol)

### C=CCCC(C)Br

| bond | radicals formed | enthalpy of homolysis (kcal/mol) |
| --- | --- | --- |
| C-H | [CH]=CCCC(C)Br + [H] | 111.5 |
| C-H | C=[C]CCC(C)Br + [H] | 107.6 |
| C-C | [CH]=C + [CH2]CC(C)Br | 101.1 |
| C-H | [CH2]C(Br)CCC=C + [H] | 100.4 |
| C-H | C=CCC[C](C)Br + [H] | 97.9 |
| C-H | C=CC[CH]C(C)Br + [H] | 96.6 |
| C-C | C=CCC[CH]Br + [CH3] | 90.2 |
| C-C | [CH2]CC=C + C[CH]Br | 90.0 |
| C-H | C=C[CH]CC(C)Br + [H] | 86.0 |
| C-C | [CH2]C=C + [CH2]C(C)Br | 73.5 |
| C-Br | C=CCC[CH]C + [Br] | 72.1 |

### CC(OS(C)(=O)=O)S(C)(=O)=O

| bond | radicals formed | enthalpy of homolysis (kcal/mol) |
| --- | --- | --- |
| C-H | [CH2]S(=O)(=O)OC(C)S(C)(=O)=O + [H] | 104.9 |
| C-H | [CH2]S(=O)(=O)C(C)OS(C)(=O)=O + [H] | 104.7 |
| C-H | [CH2]C(OS(C)(=O)=O)S(C)(=O)=O + [H] | 102.4 |
| C-H | C[C](OS(C)(=O)=O)S(C)(=O)=O + [H] | 98.2 |
| C-C | [CH3] + CS(=O)(=O)[CH]OS(C)(=O)=O | 92.7 |
| C-O | C[CH]S(C)(=O)=O + CS([O])(=O)=O | 87.1 |
| O-S | CC([O])S(C)(=O)=O + C[S](=O)=O | 82.7 |
| C-S | CC(O[S](=O)=O)S(C)(=O)=O + [CH3] | 80.0 |
| C-S | CC(OS(C)(=O)=O)[S](=O)=O + [CH3] | 72.6 |
| C-S | C[CH]OS(C)(=O)=O + C[S](=O)=O | 68.5 |